## Enthalpies of isomers, calculated (gas phase, 298.15 K, from a machine-learned potential, ±0.02 eV)

### C13H10FN

{"isomer": "Fc1cccc(/C=C/c2ccncc2)c1", "enthalpy_above_the_lowest_of_these_ev": 0.000}
{"isomer": "Fc1ccc(/C=C/c2ccncc2)cc1", "enthalpy_above_the_lowest_of_these_ev": 0.010}
{"isomer": "N#C[C@H]1C=C[C@@H](c2ccc(F)cc2)C=C1", "enthalpy_above_the_lowest_of_these_ev": 0.668}
{"isomer": "N#C/C=C/C=C/C=C/c1ccc(F)cc1", "enthalpy_above_the_lowest_of_these_ev": 0.923}

### C17H19N7

{"isomer": "Nc1cc(C[C@@H](N)c2ccccc2)cc(C/C=C/n2ncnn2)n1", "enthalpy_above_the_lowest_of_these_ev": 0.000}
{"isomer": "Nc1cc(C[C@@H](N)c2ccccc2)cc(C/C=C\\n2ncnn2)n1", "enthalpy_above_the_lowest_of_these_ev": 0.057}